Heats of reaction (computed, gas phase, 298.15 K, ±0.03 eV):

| reaction | type | heat of reaction (eV) |
| --- | --- | --- |
| CC(=O)CNC(=O)NCC=O + hydrogen cyanide (C#N) -> CC(O)(C#N)CNC(=O)NCC=O | addition of hydrogen cyanide to the carbonyl group | -0.509 |
| CC(=O)CNC(=O)NCC=O + hydrogen cyanide (C#N) -> CC(=O)CNC(=O)NCC(O)C#N | addition of hydrogen cyanide to the carbonyl group | -0.674 |
| CC(=O)CNC(=O)NCC=O + hydrogen ([H][H]) -> CC(=O)CNC(=O)NCCO | hydrogenation of the C=O bond | -0.763 |
| CC(=O)CNC(=O)NCC=O + methylamine (CN) -> CN=CCNC(=O)NCC(C)=O + water (O) | imine formation with methylamine | -0.159 |
| CC(=O)CNC(=O)NCCN + hydrogen ([H][H]) -> CC(O)CNC(=O)NCCN | hydrogenation of the C=O bond | -0.636 |
| CC(=O)CNC(=O)NCCN + water (O) -> CC(=O)CN + NCCNC(=O)O | hydrolysis of the C(=O)-N bond | 0.187 |
| CC(=O)CNC(=O)NCCN + hydroxylamine (NO) -> CC(CNC(=O)NCCN)=NO + water (O) | oxime formation | -0.412 |
| CC(=O)CNC(=O)NCCN + hydrogen cyanide (C#N) -> CC(O)(C#N)CNC(=O)NCCN | addition of hydrogen cyanide to the carbonyl group | -0.542 |
| CC(=O)CNC(=O)NCN(C)C + methanol (CO) -> COC(C)(O)CNC(=O)NCN(C)C | addition of methanol to the carbonyl group | -0.341 |
| CC(=O)CNC(=O)NCN(C)C + chlorine (ClCl) -> CN(C)CNC(=O)NCC(=O)CCl + hydrogen chloride (Cl) | chlorination of a saturated carbon | -1.036 |
| CC(=O)CNC(=O)NCN(C)C + methane (C) -> acetone (CC(C)=O) + CNC(=O)NCN(C)C | exchange of groups with methane | 0.307 |
| CC(=O)CNC(=O)NCN(C)C + chlorine (ClCl) -> CC(=O)C(Cl)NC(=O)NCN(C)C + hydrogen chloride (Cl) | chlorination of a saturated carbon | -1.121 |
| CC(=O)CNC(=O)NCNC(C)=O + chlorine (ClCl) -> CC(=O)CNC(=O)NC(Cl)NC(C)=O + hydrogen chloride (Cl) | chlorination of a saturated carbon | -1.236 |
| CC(=O)CNC(=O)NCNC(C)=O + methane (C) -> ethane (CC) + CC(=O)CNC(=O)NCNC=O | exchange of groups with methane | 0.392 |
| CC(=O)CNC(=O)NCNC(C)=O + hydroxylamine (NO) -> CC(=O)NCNC(=O)NCC(C)=NO + water (O) | oxime formation | -0.436 |